Bond dissociation enthalpy by substituent, computed (gas phase, 298.15 K, ±0.02 eV)

substituent: molecule | product | bond dissociation enthalpy (eV)
dimethylamino: CN(C)c1cc2cccc(F)c2[nH]1 | CN(C)C1=Cc2cccc(F)c2[N]1 + [H] | 3.592
amino: Nc1cc2cccc(F)c2[nH]1 | NC1=Cc2cccc(F)c2[N]1 + [H] | 3.662
cyclopropyl: Fc1cccc2cc(C3CC3)[nH]c12 | Fc1cccc2c1[N]C(C1CC1)=C2 + [H] | 3.930
hydroxymethyl: OCc1cc2cccc(F)c2[nH]1 | OCC1=Cc2cccc(F)c2[N]1 + [H] | 3.967
phenyl: Fc1cccc2cc(-c3ccccc3)[nH]c12 | Fc1cccc2c1[N]C(c1ccccc1)=C2 + [H] | 3.976
ethyl: CCc1cc2cccc(F)c2[nH]1 | CCC1=Cc2cccc(F)c2[N]1 + [H] | 4.006
benzyl: Fc1cccc2cc(Cc3ccccc3)[nH]c12 | Fc1cccc2c1[N]C(Cc1ccccc1)=C2 + [H] | 4.013
vinyl: C=Cc1cc2cccc(F)c2[nH]1 | C=CC1=Cc2cccc(F)c2[N]1 + [H] | 4.021
aminomethyl: NCc1cc2cccc(F)c2[nH]1 | NCC1=Cc2cccc(F)c2[N]1 + [H] | 4.062
trifluoromethyl: Fc1cccc2cc(C(F)(F)F)[nH]c12 | Fc1cccc2c1[N]C(C(F)(F)F)=C2 + [H] | 4.081
methylsulfonyl: CS(=O)(=O)c1cc2cccc(F)c2[nH]1 | CS(=O)(=O)C1=Cc2cccc(F)c2[N]1 + [H] | 4.103
formyl: O=Cc1cc2cccc(F)c2[nH]1 | O=CC1=Cc2cccc(F)c2[N]1 + [H] | 4.166